Conformers of CC(=O)C/C=N/OC(=O)CBr (computed, isolated molecules, atoms numbered as in the SMILES, hydrogens last, ±0.004 eV):

conformer: shape, ΔE (eV)
- 1: C1-C2-C4-C5 171°; C2-C4-C5-N6 -126°; C5-N6-O7-C8 177°; N6-O7-C8-O9 2°; O7-C8-C10-Br11 78°, 0.000
- 2: C1-C2-C4-C5 168°; C2-C4-C5-N6 -127°; C5-N6-O7-C8 -173°; N6-O7-C8-O9 -2°; O7-C8-C10-Br11 -77°, 0.009
- 3: C1-C2-C4-C5 -82°; C2-C4-C5-N6 108°; C5-N6-O7-C8 172°; N6-O7-C8-O9 175°; O7-C8-C10-Br11 -74°, 0.013
- 4: C1-C2-C4-C5 177°; C2-C4-C5-N6 -122°; C5-N6-O7-C8 176°; N6-O7-C8-O9 177°; O7-C8-C10-Br11 -76°, 0.014
- 5: C1-C2-C4-C5 172°; C2-C4-C5-N6 -129°; C5-N6-O7-C8 -172°; N6-O7-C8-O9 -175°; O7-C8-C10-Br11 75°, 0.017

19
CC(=O)C/C=N/OC(=O)CBr conformer 1, 0.000 eV
C 0.2078 3.9462 0.3760
C -0.4234 2.5927 0.2019
O -1.5323 2.3327 0.6090
C 0.4132 1.5569 -0.5309
C -0.1983 0.2015 -0.4712
N 0.5146 -0.7558 -0.0306
O -0.2655 -1.9415 -0.0560
C 0.4348 -3.0354 0.3471
O 1.5664 -3.0505 0.7241
C -0.4612 -4.2424 0.2536
Br -0.5880 -4.8119 -1.5961
H -0.5157 4.6397 0.7921
H 1.0626 3.8615 1.0477
H 0.5821 4.3174 -0.5778
H 0.4954 1.8854 -1.5717
H 1.4250 1.5320 -0.1265
H -1.2263 0.0531 -0.7841
H -1.4703 -4.0233 0.5823
H -0.0208 -5.0584 0.8111

19
CC(=O)C/C=N/OC(=O)CBr conformer 2, 0.009 eV
C -0.0777 -0.3849 3.8966
C 0.0311 -0.8277 2.4639
O 0.7941 -1.6941 2.1037
C -0.8939 -0.1282 1.4811
C -0.5310 -0.4123 0.0652
N -0.3557 0.5821 -0.7092
O -0.0332 0.0960 -2.0033
C 0.3267 1.0952 -2.8537
O 0.3438 2.2615 -2.6034
C 0.6998 0.4935 -4.1828
Br 2.4655 -0.2977 -4.0622
H 0.2678 0.6460 3.9824
H -1.1180 -0.4043 4.2216
H 0.5260 -1.0272 4.5294
H -0.8979 0.9470 1.6577
H -1.9073 -0.4875 1.6869
H -0.4099 -1.4355 -0.2740
H 0.7490 1.2777 -4.9265
H 0.0209 -0.2998 -4.4734

19
CC(=O)C/C=N/OC(=O)CBr conformer 3, 0.013 eV
C -0.4641 2.2648 1.1792
C -1.4425 2.0995 0.0509
O -1.8605 3.0229 -0.6064
C -1.8796 0.6658 -0.2531
C -0.8391 0.0085 -1.0971
N -0.1029 -0.8852 -0.5680
O 0.8289 -1.3527 -1.5268
C 1.7793 -2.1815 -1.0064
O 2.5535 -2.6946 -1.7587
C 1.8054 -2.3903 0.4844
Br 2.5160 -0.8055 1.3495
H -0.9634 2.0275 2.1198
H 0.3617 1.5605 1.0716
H -0.0969 3.2853 1.2080
H -2.8243 0.7103 -0.7909
H -1.9937 0.1003 0.6704
H -0.6920 0.3202 -2.1271
H 2.4920 -3.1988 0.6972
H 0.8223 -2.5571 0.9036

19
CC(=O)C/C=N/OC(=O)CBr conformer 4, 0.014 eV
C 3.3327 -1.5946 0.0383
C 2.3826 -0.4849 0.3962
O 2.4919 0.1681 1.4081
C 1.2595 -0.2211 -0.5941
C 0.3371 0.8467 -0.1204
N -0.8946 0.5597 0.0124
O -1.5905 1.7070 0.4674
C -2.9381 1.5303 0.5655
O -3.5948 2.4309 0.9989
C -3.5231 0.2162 0.1217
Br -3.5828 0.1562 -1.8157
H 2.7898 -2.5385 -0.0156
H 4.1161 -1.6633 0.7856
H 3.7678 -1.4163 -0.9452
H 0.7050 -1.1419 -0.7778
H 1.7125 0.0699 -1.5461
H 0.7132 1.8376 0.1101
H -2.9377 -0.6353 0.4411
H -4.5465 0.1734 0.4695